Enthalpies of homolysis, computed (isolated molecules, 298.15 K, from a machine-learned potential, ±0.5 kcal/mol)

**NCNC(=O)CS**

{"bond": "C-N", "radicals_formed": "[NH2] + [CH2]NC(=O)CS", "enthalpy_of_homolysis_kcal_per_mol": 82.8}
{"bond": "C-N", "radicals_formed": "[CH2]N + [NH]C(=O)CS", "enthalpy_of_homolysis_kcal_per_mol": 94.1}
{"bond": "C-N", "radicals_formed": "[NH]CN + O=[C]CS", "enthalpy_of_homolysis_kcal_per_mol": 98.3}
{"bond": "C-C", "radicals_formed": "NCN[C]=O + [CH2]S", "enthalpy_of_homolysis_kcal_per_mol": 81.9}
{"bond": "C-S", "radicals_formed": "[CH2]C(=O)NCN + [SH]", "enthalpy_of_homolysis_kcal_per_mol": 71.5}
{"bond": "N-H", "radicals_formed": "[NH]CNC(=O)CS + [H]", "enthalpy_of_homolysis_kcal_per_mol": 103.1}
{"bond": "C-H", "radicals_formed": "N[CH]NC(=O)CS + [H]", "enthalpy_of_homolysis_kcal_per_mol": 95.0}
{"bond": "N-H", "radicals_formed": "NC[N]C(=O)CS + [H]", "enthalpy_of_homolysis_kcal_per_mol": 109.6}
{"bond": "C-H", "radicals_formed": "NCNC(=O)[CH]S + [H]", "enthalpy_of_homolysis_kcal_per_mol": 85.7}
{"bond": "S-H", "radicals_formed": "NCNC(=O)C[S] + [H]", "enthalpy_of_homolysis_kcal_per_mol": 87.0}

**OB(O)c1ncc[nH]1**

{"bond": "B-O", "radicals_formed": "[OH] + O[B]c1ncc[nH]1", "enthalpy_of_homolysis_kcal_per_mol": 151.9}
{"bond": "C-B", "radicals_formed": "O[B]O + [c]1ncc[nH]1", "enthalpy_of_homolysis_kcal_per_mol": 128.8}
{"bond": "O-H", "radicals_formed": "[O]B(O)c1ncc[nH]1 + [H]", "enthalpy_of_homolysis_kcal_per_mol": 118.4}
{"bond": "C-H", "radicals_formed": "OB(O)c1n[c]c[nH]1 + [H]", "enthalpy_of_homolysis_kcal_per_mol": 117.4}
{"bond": "C-H", "radicals_formed": "OB(O)c1nc[c][nH]1 + [H]", "enthalpy_of_homolysis_kcal_per_mol": 120.2}
{"bond": "N-H", "radicals_formed": "OB(O)C1=NC=C[N]1 + [H]", "enthalpy_of_homolysis_kcal_per_mol": 101.7}

**C1=CCC(c2cccs2)CC1**

{"bond": "C-C", "radicals_formed": "[CH]1CC=CCC1 + [c]1cccs1", "enthalpy_of_homolysis_kcal_per_mol": 107.5}
{"bond": "C-H", "radicals_formed": "[C]1=CCC(c2cccs2)CC1 + [H]", "enthalpy_of_homolysis_kcal_per_mol": 109.7}
{"bond": "C-H", "radicals_formed": "[C]1=CCCC(c2cccs2)C1 + [H]", "enthalpy_of_homolysis_kcal_per_mol": 109.4}
{"bond": "C-H", "radicals_formed": "[CH]1C=CCCC1c1cccs1 + [H]", "enthalpy_of_homolysis_kcal_per_mol": 84.5}
{"bond": "C-H", "radicals_formed": "C1=CC[C](c2cccs2)CC1 + [H]", "enthalpy_of_homolysis_kcal_per_mol": 83.6}
{"bond": "C-H", "radicals_formed": "[c]1ccsc1C1CC=CCC1 + [H]", "enthalpy_of_homolysis_kcal_per_mol": 115.3}
{"bond": "C-H", "radicals_formed": "[c]1csc(C2CC=CCC2)c1 + [H]", "enthalpy_of_homolysis_kcal_per_mol": 115.2}
{"bond": "C-H", "radicals_formed": "[c]1ccc(C2CC=CCC2)s1 + [H]", "enthalpy_of_homolysis_kcal_per_mol": 117.5}
{"bond": "C-H", "radicals_formed": "[CH]1CC=CCC1c1cccs1 + [H]", "enthalpy_of_homolysis_kcal_per_mol": 99.2}
{"bond": "C-H", "radicals_formed": "[CH]1C=CCC(c2cccs2)C1 + [H]", "enthalpy_of_homolysis_kcal_per_mol": 83.8}

**C=CC1CCN(N)C1**

{"bond": "C-C", "radicals_formed": "[CH]=C + NN1C[CH]CC1", "enthalpy_of_homolysis_kcal_per_mol": 98.3}
{"bond": "N-N", "radicals_formed": "C=CC1CC[N]C1 + [NH2]", "enthalpy_of_homolysis_kcal_per_mol": 60.2}
{"bond": "C-H", "radicals_formed": "[CH]=CC1CCN(N)C1 + [H]", "enthalpy_of_homolysis_kcal_per_mol": 111.3}
{"bond": "C-H", "radicals_formed": "C=[C]C1CCN(N)C1 + [H]", "enthalpy_of_homolysis_kcal_per_mol": 108.0}
{"bond": "C-H", "radicals_formed": "C=C[C]1CCN(N)C1 + [H]", "enthalpy_of_homolysis_kcal_per_mol": 82.1}
{"bond": "C-H", "radicals_formed": "C=CC1[CH]CN(N)C1 + [H]", "enthalpy_of_homolysis_kcal_per_mol": 97.8}
{"bond": "C-H", "radicals_formed": "C=CC1C[CH]N(N)C1 + [H]", "enthalpy_of_homolysis_kcal_per_mol": 91.5}
{"bond": "N-H", "radicals_formed": "C=CC1CCN([NH])C1 + [H]", "enthalpy_of_homolysis_kcal_per_mol": 80.2}
{"bond": "C-H", "radicals_formed": "C=CC1[CH]N(N)CC1 + [H]", "enthalpy_of_homolysis_kcal_per_mol": 91.5}

**CN(c1ccccc1)C(C=O)NCC1CCc2[nH]cnc21**

{"bond": "C-N", "radicals_formed": "[CH3] + O=CC([N]c1ccccc1)NCC1CCc2[nH]cnc21", "enthalpy_of_homolysis_kcal_per_mol": 71.6}
{"bond": "C-N", "radicals_formed": "C[N]C(C=O)NCC1CCc2[nH]cnc21 + [c]1ccccc1", "enthalpy_of_homolysis_kcal_per_mol": 96.3}
{"bond": "C-N", "radicals_formed": "C[N]c1ccccc1 + O=C[CH]NCC1CCc2[nH]cnc21", "enthalpy_of_homolysis_kcal_per_mol": 47.3}
{"bond": "C-C", "radicals_formed": "CN([CH]NCC1CCc2[nH]cnc21)c1ccccc1 + [CH]=O", "enthalpy_of_homolysis_kcal_per_mol": 73.8}
{"bond": "C-N", "radicals_formed": "CN([CH]C=O)c1ccccc1 + [NH]CC1CCc2[nH]cnc21", "enthalpy_of_homolysis_kcal_per_mol": 63.6}
{"bond": "C-N", "radicals_formed": "CN(c1ccccc1)C([NH])C=O + [CH2]C1CCc2[nH]cnc21", "enthalpy_of_homolysis_kcal_per_mol": 88.5}
{"bond": "C-C", "radicals_formed": "[CH2]NC(C=O)N(C)c1ccccc1 + [CH]1CCc2[nH]cnc21", "enthalpy_of_homolysis_kcal_per_mol": 75.4}
{"bond": "C-H", "radicals_formed": "[CH2]N(c1ccccc1)C(C=O)NCC1CCc2[nH]cnc21 + [H]", "enthalpy_of_homolysis_kcal_per_mol": 93.8}
{"bond": "C-H", "radicals_formed": "CN(c1[c]cccc1)C(C=O)NCC1CCc2[nH]cnc21 + [H]", "enthalpy_of_homolysis_kcal_per_mol": 110.6}
{"bond": "C-H", "radicals_formed": "CN(c1c[c]ccc1)C(C=O)NCC1CCc2[nH]cnc21 + [H]", "enthalpy_of_homolysis_kcal_per_mol": 112.1}
{"bond": "C-H", "radicals_formed": "CN(c1cc[c]cc1)C(C=O)NCC1CCc2[nH]cnc21 + [H]", "enthalpy_of_homolysis_kcal_per_mol": 113.5}
{"bond": "C-H", "radicals_formed": "CN([C](C=O)NCC1CCc2[nH]cnc21)c1ccccc1 + [H]", "enthalpy_of_homolysis_kcal_per_mol": 71.3}
{"bond": "C-H", "radicals_formed": "CN(c1ccccc1)C([C]=O)NCC1CCc2[nH]cnc21 + [H]", "enthalpy_of_homolysis_kcal_per_mol": 90.4}
{"bond": "N-H", "radicals_formed": "CN(c1ccccc1)C(C=O)[N]CC1CCc2[nH]cnc21 + [H]", "enthalpy_of_homolysis_kcal_per_mol": 95.8}
{"bond": "C-H", "radicals_formed": "CN(c1ccccc1)C(C=O)N[CH]C1CCc2[nH]cnc21 + [H]", "enthalpy_of_homolysis_kcal_per_mol": 91.5}
{"bond": "C-H", "radicals_formed": "CN(c1ccccc1)C(C=O)NC[C]1CCc2[nH]cnc21 + [H]", "enthalpy_of_homolysis_kcal_per_mol": 89.3}
{"bond": "C-H", "radicals_formed": "CN(c1ccccc1)C(C=O)NCC1[CH]Cc2[nH]cnc21 + [H]", "enthalpy_of_homolysis_kcal_per_mol": 97.6}
{"bond": "C-H", "radicals_formed": "CN(c1ccccc1)C(C=O)NCC1C[CH]c2[nH]cnc21 + [H]", "enthalpy_of_homolysis_kcal_per_mol": 85.9}
{"bond": "N-H", "radicals_formed": "CN(c1ccccc1)C(C=O)NCC1CCC2=C1N=C[N]2 + [H]", "enthalpy_of_homolysis_kcal_per_mol": 90.3}
{"bond": "C-H", "radicals_formed": "CN(c1ccccc1)C(C=O)NCC1CCc2[nH][c]nc21 + [H]", "enthalpy_of_homolysis_kcal_per_mol": 116.3}

**O=C(O)C1CCCC(CNCOc2ccc(OC(F)(F)F)s2)C1**

{"bond": "C-O", "radicals_formed": "O=[C]C1CCCC(CNCOc2ccc(OC(F)(F)F)s2)C1 + [OH]", "enthalpy_of_homolysis_kcal_per_mol": 109.0}
{"bond": "C-C", "radicals_formed": "O=[C]O + FC(F)(F)Oc1ccc(OCNCC2C[CH]CCC2)s1", "enthalpy_of_homolysis_kcal_per_mol": 92.2}
{"bond": "C-C", "radicals_formed": "O=C(O)C1C[CH]CCC1 + [CH2]NCOc1ccc(OC(F)(F)F)s1", "enthalpy_of_homolysis_kcal_per_mol": 84.5}
{"bond": "C-N", "radicals_formed": "[CH2]C1CCCC(C(=O)O)C1 + [NH]COc1ccc(OC(F)(F)F)s1", "enthalpy_of_homolysis_kcal_per_mol": 88.0}
{"bond": "C-N", "radicals_formed": "[NH]CC1CCCC(C(=O)O)C1 + [CH2]Oc1ccc(OC(F)(F)F)s1", "enthalpy_of_homolysis_kcal_per_mol": 88.2}
{"bond": "C-O", "radicals_formed": "[CH2]NCC1CCCC(C(=O)O)C1 + [O]c1ccc(OC(F)(F)F)s1", "enthalpy_of_homolysis_kcal_per_mol": 50.5}
{"bond": "C-O", "radicals_formed": "[O]CNCC1CCCC(C(=O)O)C1 + FC(F)(F)Oc1cc[c]s1", "enthalpy_of_homolysis_kcal_per_mol": 104.5}
{"bond": "C-O", "radicals_formed": "O=C(O)C1CCCC(CNCOc2cc[c]s2)C1 + [O]C(F)(F)F", "enthalpy_of_homolysis_kcal_per_mol": 110.1}
{"bond": "C-O", "radicals_formed": "[O]c1ccc(OCNCC2CCCC(C(=O)O)C2)s1 + F[C](F)F", "enthalpy_of_homolysis_kcal_per_mol": 59.5}
{"bond": "C-F", "radicals_formed": "O=C(O)C1CCCC(CNCOc2ccc(O[C](F)F)s2)C1 + [F]", "enthalpy_of_homolysis_kcal_per_mol": 130.2}
{"bond": "O-H", "radicals_formed": "[O]C(=O)C1CCCC(CNCOc2ccc(OC(F)(F)F)s2)C1 + [H]", "enthalpy_of_homolysis_kcal_per_mol": 108.9}
{"bond": "C-H", "radicals_formed": "O=C(O)[C]1CCCC(CNCOc2ccc(OC(F)(F)F)s2)C1 + [H]", "enthalpy_of_homolysis_kcal_per_mol": 90.9}
{"bond": "C-H", "radicals_formed": "O=C(O)C1[CH]CCC(CNCOc2ccc(OC(F)(F)F)s2)C1 + [H]", "enthalpy_of_homolysis_kcal_per_mol": 99.6}
{"bond": "C-H", "radicals_formed": "O=C(O)C1C[CH]CC(CNCOc2ccc(OC(F)(F)F)s2)C1 + [H]", "enthalpy_of_homolysis_kcal_per_mol": 99.1}
{"bond": "C-H", "radicals_formed": "O=C(O)C1CC[CH]C(CNCOc2ccc(OC(F)(F)F)s2)C1 + [H]", "enthalpy_of_homolysis_kcal_per_mol": 99.6}
{"bond": "C-H", "radicals_formed": "O=C(O)C1CCC[C](CNCOc2ccc(OC(F)(F)F)s2)C1 + [H]", "enthalpy_of_homolysis_kcal_per_mol": 97.8}
{"bond": "C-H", "radicals_formed": "O=C(O)C1CCCC([CH]NCOc2ccc(OC(F)(F)F)s2)C1 + [H]", "enthalpy_of_homolysis_kcal_per_mol": 94.5}
{"bond": "N-H", "radicals_formed": "O=C(O)C1CCCC(C[N]COc2ccc(OC(F)(F)F)s2)C1 + [H]", "enthalpy_of_homolysis_kcal_per_mol": 99.0}
{"bond": "C-H", "radicals_formed": "O=C(O)C1CCCC(CN[CH]Oc2ccc(OC(F)(F)F)s2)C1 + [H]", "enthalpy_of_homolysis_kcal_per_mol": 98.3}
{"bond": "C-H", "radicals_formed": "O=C(O)C1CCCC(CNCOc2[c]cc(OC(F)(F)F)s2)C1 + [H]", "enthalpy_of_homolysis_kcal_per_mol": 116.6}
{"bond": "C-H", "radicals_formed": "O=C(O)C1CCCC(CNCOc2c[c]c(OC(F)(F)F)s2)C1 + [H]", "enthalpy_of_homolysis_kcal_per_mol": 117.3}
{"bond": "C-H", "radicals_formed": "O=C(O)C1[CH]C(CNCOc2ccc(OC(F)(F)F)s2)CCC1 + [H]", "enthalpy_of_homolysis_kcal_per_mol": 99.9}

**CCN1CCN(C#N)CC1**

{"bond": "C-C", "radicals_formed": "[CH3] + [CH2]N1CCN(C#N)CC1", "enthalpy_of_homolysis_kcal_per_mol": 82.5}
{"bond": "C-N", "radicals_formed": "[CH2]C + N#CN1CC[N]CC1", "enthalpy_of_homolysis_kcal_per_mol": 81.0}
{"bond": "C-N", "radicals_formed": "CCN1CC[N]CC1 + [C]#N", "enthalpy_of_homolysis_kcal_per_mol": 111.0}
{"bond": "C-H", "radicals_formed": "[CH2]CN1CCN(C#N)CC1 + [H]", "enthalpy_of_homolysis_kcal_per_mol": 101.1}
{"bond": "C-H", "radicals_formed": "C[CH]N1CCN(C#N)CC1 + [H]", "enthalpy_of_homolysis_kcal_per_mol": 92.9}
{"bond": "C-H", "radicals_formed": "CCN1[CH]CN(C#N)CC1 + [H]", "enthalpy_of_homolysis_kcal_per_mol": 93.1}
{"bond": "C-H", "radicals_formed": "CCN1C[CH]N(C#N)CC1 + [H]", "enthalpy_of_homolysis_kcal_per_mol": 95.8}

**CSNC(=O)NS(C)=O**

{"bond": "C-S", "radicals_formed": "[CH3] + CS(=O)NC(=O)N[S]", "enthalpy_of_homolysis_kcal_per_mol": 64.0}
{"bond": "N-S", "radicals_formed": "C[S] + CS(=O)NC([NH])=O", "enthalpy_of_homolysis_kcal_per_mol": 74.5}
{"bond": "C-N", "radicals_formed": "CS[NH] + CS(=O)N[C]=O", "enthalpy_of_homolysis_kcal_per_mol": 77.4}
{"bond": "C-N", "radicals_formed": "CSN[C]=O + CS([NH])=O", "enthalpy_of_homolysis_kcal_per_mol": 83.2}
{"bond": "N-S", "radicals_formed": "CSNC([NH])=O + C[S]=O", "enthalpy_of_homolysis_kcal_per_mol": 60.2}
{"bond": "C-S", "radicals_formed": "CSNC(=O)N[S]=O + [CH3]", "enthalpy_of_homolysis_kcal_per_mol": 55.5}
{"bond": "C-H", "radicals_formed": "[CH2]SNC(=O)NS(C)=O + [H]", "enthalpy_of_homolysis_kcal_per_mol": 96.7}
{"bond": "N-H", "radicals_formed": "CS[N]C(=O)NS(C)=O + [H]", "enthalpy_of_homolysis_kcal_per_mol": 88.6}
{"bond": "N-H", "radicals_formed": "CSNC(=O)[N]S(C)=O + [H]", "enthalpy_of_homolysis_kcal_per_mol": 96.3}
{"bond": "C-H", "radicals_formed": "[CH2]S(=O)NC(=O)NSC + [H]", "enthalpy_of_homolysis_kcal_per_mol": 102.7}